# Geometry, computed (gas phase, Å, at the energy minimum)

38
C12H20F2N2O2
F -2.3079 -0.9943 0.9467
H 0.9415 -1.8199 -2.6824
C -3.2899 0.1185 3.7697
H -3.9255 -0.4665 3.0993
O -0.6231 0.3374 0.3238
F -0.3235 -1.4270 1.6676
H 1.1273 0.4748 -3.3486
H -1.8737 2.5911 2.0936
H -1.0672 1.3887 -1.7319
H 3.4862 1.4387 -2.5148
H -0.8470 -1.3018 -0.9193
H -3.5564 -0.1007 4.8002
H 3.2122 -2.6828 -2.9063
C -1.3820 0.5054 2.5312
H -1.0017 0.0490 -2.8751
H 1.6230 -0.8572 0.1305
H -4.3258 1.9475 3.1684
C -2.3745 1.6354 2.2166
H -2.9109 1.4140 1.2959
H 3.8935 0.4039 -1.1319
H 1.7667 1.4166 -0.6943
C 3.2151 0.5236 -1.9894
C -3.3269 1.5924 3.4120
C -0.2465 -0.3956 -0.8645
C -1.1417 -0.3947 1.3320
H 4.2119 -0.6296 -3.3405
C 1.2517 -0.6691 -0.8765
C 3.0201 -1.8562 -2.2234
C -0.4649 0.5456 -2.0685
H -2.9370 2.1821 4.2408
O -1.9228 -0.2518 3.5976
C 1.7984 0.6420 -1.4651
N 3.2973 -0.6011 -2.9132
H -0.4049 0.8791 2.8385
C 1.5650 -1.8602 -1.7853
N 0.8547 1.0003 -2.5268
H 3.6668 -1.9896 -1.3419
H 1.3226 -2.7879 -1.2648
SMILES: FC(F)(O[C@H]1CN[C@@H]2CNCC[C@@H]21)[C@H]1CCCO1

30
C10H13F2N3O2
C 2.7311 0.1767 -0.7434
H -1.9858 -0.4179 -2.2372
H 0.3485 0.2369 -1.6185
N 2.3143 -1.0460 -0.3222
H 1.4307 -1.2510 0.1483
H -0.7271 1.5747 -1.2227
C 3.2250 -1.8999 -0.8519
C -2.2320 -0.5591 -1.1865
C -0.3916 -0.5939 2.0088
C -0.1734 0.7385 -0.7998
C -2.1724 0.1695 0.7875
F 2.0112 2.3045 -1.3822
C -3.0198 0.5851 -0.4450
H -2.7939 1.5676 -0.8489
C -1.0989 -0.2875 -0.1519
H -0.7359 -1.3929 2.6615
H 3.1863 -2.9663 -0.7217
H -1.9608 0.6240 2.9370
N 3.8178 0.0869 -1.4623
F 2.7064 2.0499 0.6515
O -0.3193 -1.1746 0.6498
H -2.7071 -1.5244 -1.0342
C 2.0354 1.4465 -0.3415
H -4.0940 0.4647 -0.3542
H -2.6508 -0.7708 1.0834
O 0.7749 1.2400 0.1447
N 4.1382 -1.2518 -1.5313
H 0.6104 -0.2856 2.2955
C -1.3945 0.6063 2.0090
H -0.8731 1.5500 1.8784
SMILES: FC(F)(OC[C@]12CC[C@@H]1CCO2)c1nnc[nH]1

19
C5H4F2N6OS
F 1.9193 0.7607 1.7273
H -1.5461 0.2471 -1.6395
N -0.3563 0.0366 3.0181
H 0.9665 -0.9624 -0.0478
N 0.5725 -0.9009 -4.1884
C -0.7853 -0.0965 -2.3193
S -1.0312 -0.4644 -3.9406
N -2.1314 -0.6532 1.8591
H 2.3000 -0.1336 -0.8756
N -1.3439 -0.0407 1.0211
C 0.7790 1.1704 1.1621
N -0.2917 0.3493 1.7330
C 1.2231 -0.1528 -0.7308
C -1.5167 -0.5933 3.0647
N 1.2614 -0.7671 -3.1092
H -1.9238 -1.0146 3.9645
O 0.7969 1.1067 -0.1706
C 0.5372 -0.3228 -2.0424
F 0.5703 2.4317 1.5143
SMILES: FC(F)(OCc1csnn1)n1ncnn1

30
C12H12F2N4
H 4.4656 -0.7817 2.0112
C -0.1736 0.4374 2.7958
H 0.2756 -0.3914 3.3155
C -0.8146 -0.1658 -3.3465
N -0.2502 1.6846 3.2224
H 0.7692 1.0590 -0.5921
H -1.7576 1.5588 -0.8437
C -2.0895 0.3014 -3.7657
H 0.1904 -1.9258 -0.7804
H -3.5129 1.6241 -2.6697
H -0.9371 -1.7268 1.3742
C -0.5776 0.3470 -2.0903
C 1.5814 -1.2427 0.6130
C 0.3791 -1.0259 -0.1900
C -0.8889 2.3040 2.2010
C -2.5884 1.0814 -2.7505
N -0.7423 0.3124 1.5853
C 0.5762 0.1519 -1.1669
C 3.7194 -1.5566 2.1729
F 3.3472 -1.5159 3.4786
N -1.6654 1.1039 -1.7419
C 2.5473 -1.3996 1.3167
H -1.7385 -0.7511 0.1336
N -1.2078 1.5214 1.1833
H -0.1375 -0.7924 -3.9025
H -2.5783 0.0998 -4.7025
C -0.8368 -0.8545 0.7318
H 1.4712 -0.0495 -1.7539
F 4.3062 -2.7594 1.9597
H -1.1318 3.3519 2.2018
SMILES: FC(F)C#C[C@H](Cc1ccc[nH]1)Cn1cncn1

22
C10H8F2N2
N 0.5938 -0.3433 1.7336
C 0.1810 -0.5626 -0.9847
C -0.4809 0.4239 -0.3018
F -1.7969 4.5962 2.8862
C 1.4582 -1.8354 -2.5344
H 2.7007 -2.6146 -0.8749
C -1.4440 2.3421 2.5051
C 1.0257 -1.3995 -0.2437
H -1.7993 3.2847 4.3772
H 2.3050 -1.1926 -2.7748
H 1.1219 -3.3777 -1.0209
H 0.1826 -0.1231 -3.1122
C -2.0972 3.3518 3.3332
F -3.4448 3.2166 3.2678
H -1.1552 1.1292 -0.7662
C -0.8720 1.4844 1.8801
C 1.6598 -2.4331 -1.1303
H -0.7088 -1.5640 -2.6389
C -0.2286 0.4846 1.0792
N 1.2312 -1.3036 1.0598
C 0.1844 -0.9704 -2.4295
H 1.3834 -2.5934 -3.3099
SMILES: FC(F)C#Cc1cc2c(nn1)CCC2

16
C6HF5N2O2
F 1.3319 -2.1585 -2.4647
C 1.5510 2.3759 1.3389
C 0.7423 -1.4183 -1.5583
O -0.5382 -1.9085 -1.4368
O -2.5435 -1.9528 -0.5165
C -0.3402 0.6112 0.6927
F 1.6785 3.3155 0.3718
C 0.5176 1.4083 0.9746
F 0.7373 -0.1585 -1.9525
H 1.3298 2.8795 2.2774
C -1.3396 -0.3240 0.3481
N -2.5890 -0.3270 0.9435
F 1.4000 -1.5088 -0.4170
C -1.3730 -1.3570 -0.5490
F 2.7482 1.7542 1.4585
N -3.3130 -1.2310 0.4890
SMILES: FC(F)C#Cc1nnoc1OC(F)(F)F